Bonds broken and formed, computed (gas phase, 298.15 K, bond dissociation enthalpies in kcal/mol, ±0.5 kcal/mol)

NC1CCNCC1 + ClCl (chlorine) → NC1(Cl)CCNCC1 + Cl (hydrogen chloride): ΔH -37.7 kcal/mol
  broken: C-H in NC1CCNCC1 90.8, Cl-Cl in ClCl (chlorine) 57.8
  formed: C-Cl in NC1(Cl)CCNCC1 83.3, H-Cl in Cl (hydrogen chloride) 103.0

NCC1CCN(Br)CC1 + [H][H] (hydrogen) → NCC1CCNCC1 + Br (hydrogen bromide): ΔH -28.9 kcal/mol
  broken: N-Br in NCC1CCN(Br)CC1 49.3, H-H in [H][H] (hydrogen) 104.1
  formed: N-H in NCC1CCNCC1 95.1, Br-H in Br (hydrogen bromide) 87.2